## Deprotonation enthalpy by substituent (calculated, isolated molecules, 298.15 K, from a machine-learned potential, ±0.02 eV)

substituent: molecule, product, deprotonation enthalpy (eV)
nitro: N#CCC(N)C[N+](=O)[O-], N#CCC(N)[CH-][N+](=O)[O-], 14.796
formyl: N#CCC(N)CC=O, N#CCC(N)[CH-]C=O, 15.138
acetyl: CC(=O)CC(N)CC#N, CC(=O)[CH-]C(N)CC#N, 15.262
methylsulfonyl: CS(=O)(=O)CC(N)CC#N, CS(=O)(=O)[CH-]C(N)CC#N, 15.398
carboxy: N#CCC(N)CC(=O)O, N#CCC(N)[CH-]C(=O)O, 15.426
cyano: N#CCC(N)CC#N, N#C[CH-]C(N)CC#N, 15.581
methoxycarbonyl: COC(=O)CC(N)CC#N, COC(=O)[CH-]C(N)CC#N, 15.595
carbamoyl: N#CCC(N)CC(N)=O, N#CCC(N)[CH-]C(N)=O, 15.633